Computed heats of reaction (isolated molecules, 298.15 K, machine-learned potential, ±0.6 kcal/mol)

| reaction | reaction enthalpy (kcal/mol) |
| --- | --- |
| CC(C(Br)Cc1ccccc1)N(C)C → CC(=CCc1ccccc1)N(C)C + hydrogen bromide (Br) | 13.2 |
| CC(=CCc1ccccc1Cl)N(C)C + hydrogen chloride (Cl) → CC(=CCc1ccccc1)N(C)C + chlorine (ClCl) | 29.7 |
| CC(=CCc1ccc([N+](=O)[O-])cc1)N(C)C + water (O) → CC(=CCc1ccccc1)N(C)C + nitric acid (O[N+](=O)[O-]) | 31.6 |
| CN(C)C(C)(Br)C(Br)Cc1ccccc1 → CC(=CCc1ccccc1)N(C)C + bromine (BrBr) | 32.0 |
| CC(C(F)F)C(Cl)Br → CC(=CCl)C(F)F + hydrogen bromide (Br) | 13.4 |
| CC(O)(CCl)C(F)F → CC(=CCl)C(F)F + water (O) | 12.2 |
| CC(=CCl)C(F)(F)Cl + hydrogen chloride (Cl) → CC(=CCl)C(F)F + chlorine (ClCl) | 28.9 |
| CC(Br)(C(F)F)C(Cl)Br → CC(=CCl)C(F)F + bromine (BrBr) | 20.9 |
| CC(OC(F)(F)F)C(O)F → CC(=CF)OC(F)(F)F + water (O) | 21.9 |
| CC1(OC(F)(F)F)CC=CCC1F → CC(=CF)OC(F)(F)F + 1,3-butadiene (C=CC=C) | 45.5 |
| ethane (CC) + FC=COC(F)(F)F → CC(=CF)OC(F)(F)F + methane (C) | -7.5 |
| CC(Br)(CF)OC(F)(F)F → CC(=CF)OC(F)(F)F + hydrogen bromide (Br) | 16.6 |
| CC(CN)[Si](C)(C)C → CC(=CN)[Si](C)(C)C + hydrogen ([H][H]) | 19.0 |
| CC(O)(CN)[Si](C)(C)C → CC(=CN)[Si](C)(C)C + water (O) | 1.8 |
| CC(C(N)Br)[Si](C)(C)C → CC(=CN)[Si](C)(C)C + hydrogen bromide (Br) | 14.6 |
| CC(Br)(C(N)Br)[Si](C)(C)C → CC(=CN)[Si](C)(C)C + bromine (BrBr) | 28.1 |